Reaction enthalpies from bond strengths, calculated (gas phase, 298.15 K, bond dissociation enthalpies in kJ/mol, from a machine-learned potential, ±2 kJ/mol)

COCCC(C)C(F)(F)F + hydrogen peroxide, OO → COCCO + CC(O)C(F)(F)F
Broken: C-C in COCCC(C)C(F)(F)F 382, O-O in hydrogen peroxide, OO 210
Formed: C-O in COCCO 402, C-O in CC(O)C(F)(F)F 400
ΔH = 592 - 802 = -210 kJ/mol